**Calculated dissociation curves (gas phase, molecules kept rigid in the shapes that they have in contact, zero with the same shapes far apart, machine-learned potential, ±0.1 kcal/mol)**

**ethanol (CCO) and nitromethane (C[N+](=O)[O-]), O···N**

distance (Å)	interaction energy (kcal/mol)
2.50	-2.6
2.70	-5.0
2.90	-5.5
3.10	-5.2
3.30	-4.6
3.60	-3.6
3.90	-2.8
4.40	-1.8
4.90	-1.2
5.90	-0.6
6.90	-0.3
8.90	-0.1

**NCCC(O)O and acetaldehyde (CC=O), H···O**

distance (Å)	interaction energy (kcal/mol)
1.48	-1.8
1.68	-6.6
1.88	-7.6
2.08	-7.1
2.28	-6.1
2.58	-4.4
2.88	-3.2
3.38	-1.8
3.88	-1.0
4.88	-0.4
5.88	-0.2
7.88	0.0

**COC(=O)CO and methylamine (CN), H···N**

distance (Å)	interaction energy (kcal/mol)
1.45	-3.7
1.65	-9.3
1.85	-10.6
2.05	-9.9
2.25	-8.6
2.55	-6.4
2.85	-4.6
3.35	-2.5
3.85	-1.4
4.85	-0.4
5.85	-0.1
7.85	0.0